Calculated vibrations of NC(=O)C[C@@H]1CC[C@@H](C(N)=O)CC1, C9H16N2O2 (isolated molecules, harmonic)

Harmonic vibrations (cm^-1): 19, 24, 52, 76, 117, 138, 173, 175, 214, 231, 257, 323, 331, 397, 430, 460, 489, 516, 560, 584, 620, 645, 682, 761, 800, 806, 855, 880, 914, 925, 944, 1000, 1007, 1053, 1077, 1078, 1084, 1115, 1125, 1148, 1170, 1210, 1243, 1257, 1279, 1295, 1306, 1328, 1340, 1349, 1370, 1381, 1394, 1407, 1425, 1434, 1470, 1486, 1494, 1497, 1508, 1625, 1627, 1764, 1767, 2996, 3000, 3009, 3026, 3036, 3041, 3046, 3063, 3074, 3078, 3086, 3094, 3608, 3609, 3752, 3754
Zero-point energy: 6.868 eV
Entropy at 298.15 K (vibrations below 60 cm^-1 counted as 60): 493.6 J/(mol K)
Rotational constants (GHz): 2.140, 0.328, 0.319